# Computed isomers (gas phase, 298.15 K)

## C5H10N2O (±0.8 kJ/mol)

| isomer | ΔH relative to the lowest isomer listed (kJ/mol) |
| --- | --- |
| CC/C=N\C(=O)CN | 8 |
| CC/C=N/C(=O)CN | 0 |

## C5H7NO3 (±1.7 kJ/mol)

| isomer | ΔH relative to the lowest isomer listed (kJ/mol) |
| --- | --- |
| C=CC(=O)OCC(N)=O | 55 |
| O=C(O)/C=C/C=N/CO | 127 |
| CC(=O)O/N=C/C=C\O | 225 |
| NC(=O)C/C=C\C(=O)O | 0 |

## C11H12O3S (±1 kJ/mol)

| isomer | ΔH relative to the lowest isomer listed (kJ/mol) |
| --- | --- |
| CC(=O)C[C@@H]1COC(=O)[C@H]1c1cccs1 | 1 |
| CC(=O)C[C@@H]1COC(=O)[C@@H]1c1cccs1 | 0 |